Computed reaction enthalpies from bond strengths (isolated molecules, 298.15 K, bond dissociation enthalpies in kJ/mol, machine-learned potential, ±3 kJ/mol)

O=[N+]([O-])c1ccc(C=CCS)cc1 + hydrogen peroxide, OO -> O=[N+]([O-])c1ccc(C=CO)cc1 + OCS; broken C-C in O=[N+]([O-])c1ccc(C=CCS)cc1 399, O-O in hydrogen peroxide, OO 210; formed C-O in O=[N+]([O-])c1ccc(C=CO)cc1 458, C-O in OCS 373; ΔH 609 - 831 = -222 kJ/mol